**Computed bond strengths (isolated molecules, 298.15 K, some bonds left out, ±0.02 eV)**

NCC(CN)C1CC1

| bond | radicals formed | bond dissociation enthalpy (eV) |
| --- | --- | --- |
| C-C | [CH2]N + NC[CH]C1CC1 | 3.457 |
| C-N | amino radical ([NH2]) + [CH2]C(CN)C1CC1 | 3.717 |
| C-H | N[CH]C(CN)C1CC1 + hydrogen atom ([H]) | 3.927 |
| C-H | NC[C](CN)C1CC1 + hydrogen atom ([H]) | 4.213 |
| C-C | NC[CH]CN + [CH]1CC1 | 4.262 |
| N-H | [NH]CC(CN)C1CC1 + hydrogen atom ([H]) | 4.316 |
| C-H | NCC(CN)[C]1CC1 + hydrogen atom ([H]) | 4.605 |
| C-H | NCC(CN)C1[CH]C1 + hydrogen atom ([H]) | 4.710 |

CN=CCC1CC1

| bond | radicals formed | bond dissociation enthalpy (eV) |
| --- | --- | --- |
| C-N | methyl radical ([CH3]) + [N]=CCC1CC1 | 3.208 |
| C-H | CN=C[CH]C1CC1 + hydrogen atom ([H]) | 3.680 |
| C-C | [CH]=NC + [CH2]C1CC1 | 3.765 |
| C-C | [CH2]C=NC + [CH]1CC1 | 3.778 |
| C-H | [CH2]N=CCC1CC1 + hydrogen atom ([H]) | 3.861 |
| C-H | CN=[C]CC1CC1 + hydrogen atom ([H]) | 4.202 |
| C-H | CN=CC[C]1CC1 + hydrogen atom ([H]) | 4.619 |
| C-H | CN=CCC1[CH]C1 + hydrogen atom ([H]) | 4.722 |

NCC1CCCC1OO

| bond | radicals formed | bond dissociation enthalpy (eV) |
| --- | --- | --- |
| O-O | NCC1CCCC1[O] + hydroxyl radical ([OH]) | 2.051 |
| C-O | NCC1[CH]CCC1 + [O]O | 3.180 |
| C-C | [CH2]N + OOC1[CH]CCC1 | 3.594 |
| O-H | NCC1CCCC1O[O] + hydrogen atom ([H]) | 3.817 |
| C-N | amino radical ([NH2]) + [CH2]C1CCCC1OO | 3.856 |
| C-H | N[CH]C1CCCC1OO + hydrogen atom ([H]) | 4.083 |
| C-H | NC[C]1CCCC1OO + hydrogen atom ([H]) | 4.119 |
| C-H | NCC1C[CH]CC1OO + hydrogen atom ([H]) | 4.185 |
| C-H | NCC1[CH]CCC1OO + hydrogen atom ([H]) | 4.188 |
| C-H | NCC1CC[CH]C1OO + hydrogen atom ([H]) | 4.220 |
| N-H | [NH]CC1CCCC1OO + hydrogen atom ([H]) | 4.404 |

COC(C(=O)O)C(=O)O

| bond | radicals formed | bond dissociation enthalpy (eV) |
| --- | --- | --- |
| C-O | methoxy radical (C[O]) + O=C(O)[CH]C(=O)O | 3.303 |
| C-C | CO[CH]C(=O)O + O=[C]O | 3.348 |
| C-H | CO[C](C(=O)O)C(=O)O + hydrogen atom ([H]) | 3.579 |
| C-O | methyl radical ([CH3]) + [O]C(C(=O)O)C(=O)O | 3.817 |
| C-H | [CH2]OC(C(=O)O)C(=O)O + hydrogen atom ([H]) | 4.299 |
| C-O | COC([C]=O)C(=O)O + hydroxyl radical ([OH]) | 4.809 |
| O-H | COC(C([O])=O)C(=O)O + hydrogen atom ([H]) | 4.920 |

O=[N+]([O-])CCCCCS

| bond | radicals formed | bond dissociation enthalpy (eV) |
| --- | --- | --- |
| C-N | O=[N+][O-] + [CH2]CCCCS | 2.701 |
| C-S | [CH2]CCCC[N+](=O)[O-] + sulfanyl radical ([SH]) | 3.252 |
| C-C | [CH2]CCC[N+](=O)[O-] + [CH2]S | 3.604 |
| S-H | O=[N+]([O-])CCCCC[S] + hydrogen atom ([H]) | 3.760 |
| C-C | [CH2]CC[N+](=O)[O-] + [CH2]CS | 3.844 |
| C-C | [CH2]C[N+](=O)[O-] + [CH2]CCS | 3.929 |
| C-C | [CH2][N+](=O)[O-] + [CH2]CCCS | 3.935 |
| C-H | O=[N+]([O-])CCCC[CH]S + hydrogen atom ([H]) | 4.067 |
| C-H | O=[N+]([O-])[CH]CCCCS + hydrogen atom ([H]) | 4.186 |
| C-H | O=[N+]([O-])CCC[CH]CS + hydrogen atom ([H]) | 4.243 |
| C-H | O=[N+]([O-])CC[CH]CCS + hydrogen atom ([H]) | 4.309 |
| C-H | O=[N+]([O-])C[CH]CCCS + hydrogen atom ([H]) | 4.318 |

CN=C(C)C(F)F

| bond | radicals formed | bond dissociation enthalpy (eV) |
| --- | --- | --- |
| C-N | methyl radical ([CH3]) + CC(=[N])C(F)F | 3.263 |
| C-H | [CH2]N=C(C)C(F)F + hydrogen atom ([H]) | 3.791 |
| C-C | C[C]=NC + F[CH]F | 3.898 |
| C-C | CN=[C]C(F)F + methyl radical ([CH3]) | 3.969 |
| C-H | [CH2]C(=NC)C(F)F + hydrogen atom ([H]) | 4.002 |
| C-H | CN=C(C)[C](F)F + hydrogen atom ([H]) | 4.188 |
| C-F | CN=C(C)[CH]F + fluorine atom ([F]) | 4.758 |